## Geometry, computed (isolated molecules, Å, at the energy minimum)

26
C11H12N2O
H -0.3826 1.0734 1.5568
H -0.9484 -3.9287 -0.6621
H 0.5258 3.5000 -1.0981
C 2.0236 2.7017 -0.1375
H -1.9489 0.9032 -0.3621
O 0.6342 2.9373 -0.3302
C -2.2093 -2.3300 -1.3383
H 1.6980 2.2807 1.9292
H 2.5540 3.6419 0.0311
C -1.7359 -0.1554 -0.4270
H 1.9924 -0.1254 0.0286
N 1.1889 -0.3968 1.9875
C -0.6826 -0.6889 0.3177
H -3.3138 -0.5554 -1.8298
C -0.4027 -2.0517 0.2303
C -1.1601 -2.8716 -0.5935
C 0.1415 0.2155 1.1543
C -2.9917 -3.1737 -2.1940
C 1.5740 0.4455 0.8508
H 0.4053 -2.4564 0.8226
H 1.2825 0.1298 2.8490
H 3.2419 1.7041 1.3017
N -3.6227 -3.8534 -2.8883
H 2.4567 2.2182 -1.0183
C -2.4988 -0.9663 -1.2523
C 2.1786 1.8026 1.0717

Structure: N#Cc1ccc([C@H]2N[C@@H]2CCO)cc1

29
C15H12N2
C 1.7580 -1.3119 1.6516
C -1.8246 0.8324 0.8154
C -1.1526 3.0144 -0.7734
C 0.5637 -1.5555 0.9883
C 4.1390 -0.7381 1.6063
N -1.9947 -1.8362 -0.3482
C -1.2986 3.1770 0.6010
H 1.6111 -1.1109 -2.2021
H -2.0949 -0.0205 1.4206
H 3.7428 -0.6738 -1.0282
H -0.3305 -1.8065 1.5389
H -1.7589 2.2084 2.4583
C -1.8351 -0.6629 -1.2071
H -2.6244 -2.5057 -0.7716
H -1.1523 4.1486 1.0507
H -2.3939 -0.6496 -2.1360
C -1.6727 0.6634 -0.5578
C 2.8513 -0.9213 -0.4708
C -1.6377 2.0853 1.3912
H -0.6751 -2.3371 -2.0181
H -0.8930 3.8596 -1.3951
N 5.1368 -0.5343 2.1582
C -0.7679 -1.7151 -1.1352
C 0.5011 -1.4836 -0.4010
C 2.9038 -0.9919 0.9233
H -1.2245 1.6389 -2.4177
H 1.8093 -1.3689 2.7291
C -1.3395 1.7641 -1.3482
C 1.6540 -1.1681 -1.1224

Structure: N#Cc1ccc([C@H]2N[C@H]2c2ccccc2)cc1

26
C13H10N2O
H 1.8978 2.1317 0.8080
C -0.0152 0.5182 -1.9698
H 2.0852 0.3641 -2.5932
C -3.5270 -1.2565 2.1581
H -2.2897 1.0990 2.0522
O 2.5505 -0.8947 -0.2341
C 1.4646 0.6222 -1.7434
C 2.2030 1.1073 0.6942
H 3.4546 -1.8679 1.3524
C -1.2194 0.9058 0.1993
C 3.0226 -0.9350 1.0423
H -1.3148 -1.8135 -1.8198
H -0.2993 0.2060 -2.9678
C 2.8372 0.2566 1.6574
H -0.7688 1.8856 0.2466
H 0.7445 2.2604 -2.7371
C -1.5284 -1.1754 -0.9723
C -2.0692 0.4669 1.2045
C -2.3771 -1.6241 0.0266
N -4.2379 -1.6269 2.9941
C -0.9415 0.0884 -0.8940
C -2.6478 -0.7999 1.1210
C 2.0559 0.3603 -0.4273
H -2.8308 -2.6025 -0.0322
N 0.6348 1.8221 -1.8319
H 3.1162 0.5017 2.6663

Structure: N#Cc1ccc([C@H]2N[C@H]2c2ccco2)cc1

26
C13H10N2O
C -1.7696 -0.8861 1.0880
C 2.3293 3.4346 -2.2465
H 0.7052 -3.6344 2.2192
H -2.9815 -1.5195 2.7442
O 1.1458 1.5786 -2.6215
N -1.7043 -4.1053 4.6869
C -0.5824 -1.0814 0.3819
C -0.1663 1.2608 -0.6264
H -2.4625 -0.1298 0.7472
C -2.0620 -1.6656 2.1963
C -1.1651 -2.6543 2.6074
H 1.2209 -2.2387 0.2429
C 2.0669 2.4460 -3.1318
C 0.0201 -2.8627 1.9002
H -1.1643 0.7308 -2.3198
H 0.4666 -0.6470 -1.4828
H 1.4436 3.7448 -0.1934
C -1.4641 -3.4583 3.7566
C 0.3035 -2.0772 0.7931
H 2.4253 2.2205 -4.1184
C -0.2362 -0.2233 -0.7762
N -1.2976 0.6324 -1.3188
H 3.0133 4.2514 -2.3897
H -0.4158 1.6766 0.3410
C 0.8199 2.0369 -1.3797
C 1.5112 3.1703 -1.0998

Structure: N#Cc1ccc([C@H]2N[C@@H]2c2ccco2)cc1

26
C13H10N2S
C -1.9139 -0.8850 1.0985
H -2.4148 0.6592 -3.3363
H -1.4792 -1.7616 -3.7347
C 0.5173 0.0386 1.2397
C 1.7156 1.6190 -0.1332
C -2.3061 0.2379 -1.1634
H 1.6570 -1.6491 1.9223
H -2.4826 -1.6961 1.5383
H -0.5670 -0.9786 2.8223
C 0.5474 1.2183 0.4987
C -1.9280 -0.8122 -0.3754
C -1.6798 -1.2910 -2.7876
C 2.8472 -0.3423 0.7192
H -2.4642 0.3351 2.6504
N 5.0558 1.5877 -1.1966
S -1.3865 -2.1388 -1.3280
H 3.7434 -0.9396 0.8016
H 1.7434 2.5337 -0.7070
N -1.9202 0.3996 1.7995
C 2.8673 0.8385 -0.0256
C -0.7236 -0.4388 1.8959
H -0.3482 1.8171 0.4312
C -2.1659 -0.0379 -2.5517
H -2.6665 1.1667 -0.7491
C 4.0772 1.2530 -0.6745
C 1.6750 -0.7335 1.3457

Structure: N#Cc1ccc([C@H]2N[C@H]2c2cccs2)cc1